Bond dissociation enthalpy by substituent, computed (isolated molecules, 298.15 K, from a machine-learned potential, ±0.6 kcal/mol)

| substituent | molecule | product | bond dissociation enthalpy (kcal/mol) |
| --- | --- | --- | --- |
| methoxycarbonyl | COC(=O)c1ccc(C(N)=O)cc1 | COC(=O)c1c[c]c(C(N)=O)cc1 + [H] | 111.2 |
| amino | NC(=O)c1ccc(N)cc1 | NC(=O)c1[c]cc(N)cc1 + [H] | 110.6 |
| cyanomethyl | N#CCc1ccc(C(N)=O)cc1 | N#CCc1c[c]c(C(N)=O)cc1 + [H] | 110.2 |
| methyl | Cc1ccc(C(N)=O)cc1 | Cc1c[c]c(C(N)=O)cc1 + [H] | 114.8 |
| chloro | NC(=O)c1ccc(Cl)cc1 | NC(=O)c1[c]cc(Cl)cc1 + [H] | 111.0 |